Enthalpies of homolysis (computed, gas phase, 298.15 K, from a machine-learned potential, ±2 kJ/mol)

**CN(C)CC(=N)O**

bond: radicals formed; enthalpy of homolysis (kJ/mol)
- C-O: CN(C)C[C]=N + hydroxyl radical ([OH]); 454.3
- O-H: CN(C)CC(=N)[O] + hydrogen atom ([H]); 433.7
- N-H: CN(C)CC(=[N])O + hydrogen atom ([H]); 417.2
- C-H: [CH2]N(C)CC(=N)O + hydrogen atom ([H]); 388.5
- C-C: [CH2]N(C)C + N=[C]O; 367.9
- C-H: CN(C)[CH]C(=N)O + hydrogen atom ([H]); 364.1
- C-N: methyl radical ([CH3]) + C[N]CC(=N)O; 328.1
- C-N: C[N]C + [CH2]C(=N)O; 309.1

**CCOCC(=O)c1cnc(C#N)nc1OC(CC)CO**

- C-C: CCOCC(=O)c1cn[c]nc1OC(CC)CO + [C]#N; 521.2
- C-H: CCOCC(=O)c1[c]nc(C#N)nc1OC(CC)CO + hydrogen atom ([H]); 461.8
- C-O: CCOCC(=O)c1[c]nc(C#N)nc1 + CCC([O])CO; 457.6
- O-H: CCOCC(=O)c1cnc(C#N)nc1OC(CC)C[O] + hydrogen atom ([H]); 453.2
- C-H: [CH2]COCC(=O)c1cnc(C#N)nc1OC(CC)CO + hydrogen atom ([H]); 430.8
- C-H: [CH2]CC(CO)Oc1nc(C#N)ncc1C(=O)COCC + hydrogen atom ([H]); 424.3
- C-C: CCOC[C]=O + CCC(CO)Oc1[c]cnc(C#N)n1; 423.3
- C-H: CCOCC(=O)c1cnc(C#N)nc1O[C](CC)CO + hydrogen atom ([H]); 412.7
- C-H: C[CH]C(CO)Oc1nc(C#N)ncc1C(=O)COCC + hydrogen atom ([H]); 412.1
- C-O: [CH2]C(CC)Oc1nc(C#N)ncc1C(=O)COCC + hydroxyl radical ([OH]); 408.0
- C-H: C[CH]OCC(=O)c1cnc(C#N)nc1OC(CC)CO + hydrogen atom ([H]); 402.0
- C-H: CCOCC(=O)c1cnc(C#N)nc1OC([CH]O)CC + hydrogen atom ([H]); 393.1
- C-C: CCOCC(=O)c1cnc(C#N)nc1O[CH]CO + ethyl radical ([CH2]C); 380.7
- C-C: methyl radical ([CH3]) + [CH2]OCC(=O)c1cnc(C#N)nc1OC(CC)CO; 379.9
- C-C: [CH2]C(CO)Oc1nc(C#N)ncc1C(=O)COCC + methyl radical ([CH3]); 373.8
- C-O: CCOCC(=O)c1cnc(C#N)nc1[O] + CC[CH]CO; 373.4
- C-C: CC[CH]Oc1nc(C#N)ncc1C(=O)COCC + [CH2]O; 372.5
- C-O: ethyl radical ([CH2]C) + CCC(CO)Oc1nc(C#N)ncc1C(=O)C[O]; 371.8
- C-H: CCO[CH]C(=O)c1cnc(C#N)nc1OC(CC)CO + hydrogen atom ([H]); 366.4
- C-C: [CH2]OCC + CCC(CO)Oc1nc(C#N)ncc1[C]=O; 350.1
- C-O: CC[O] + [CH2]C(=O)c1cnc(C#N)nc1OC(CC)CO; 337.6

**C=Cc1cc(C#N)[nH]n1**

- C-C: C=Cc1c[c][nH]n1 + [C]#N; 576.8
- C-C: vinyl radical ([CH]=C) + N#Cc1c[c]n[nH]1; 514.7
- C-H: C=Cc1[c]c(C#N)[nH]n1 + hydrogen atom ([H]); 508.3
- C-H: [CH]=Cc1cc(C#N)[nH]n1 + hydrogen atom ([H]); 466.8
- C-H: C=[C]c1cc(C#N)[nH]n1 + hydrogen atom ([H]); 452.4
- N-H: C=CC1=N[N]C(C#N)=C1 + hydrogen atom ([H]); 420.9

**CS(=O)(=O)CSSCc1ccc(Cl)cc1**

- C-H: CS(=O)(=O)CSSCc1c[c]c(Cl)cc1 + hydrogen atom ([H]); 478.0
- C-H: CS(=O)(=O)CSSCc1[c]cc(Cl)cc1 + hydrogen atom ([H]); 473.7
- C-H: [CH2]S(=O)(=O)CSSCc1ccc(Cl)cc1 + hydrogen atom ([H]); 438.4
- C-C: [CH2]SSCS(C)(=O)=O + Clc1cc[c]cc1; 423.3
- C-Cl: CS(=O)(=O)CSSCc1cc[c]cc1 + chlorine atom ([Cl]); 406.5
- C-H: CS(=O)(=O)[CH]SSCc1ccc(Cl)cc1 + hydrogen atom ([H]); 397.6
- C-H: CS(=O)(=O)CSS[CH]c1ccc(Cl)cc1 + hydrogen atom ([H]); 366.3
- C-S: methyl radical ([CH3]) + O=[S](=O)CSSCc1ccc(Cl)cc1; 304.3
- S-S: CS(=O)(=O)C[S] + [S]Cc1ccc(Cl)cc1; 294.5
- C-S: C[S](=O)=O + [CH2]SSCc1ccc(Cl)cc1; 279.0
- C-S: [CH2]S(C)(=O)=O + [S]SCc1ccc(Cl)cc1; 264.4
- C-S: CS(=O)(=O)CS[S] + [CH2]c1ccc(Cl)cc1; 216.5

**NC(=S)Nc1ccncc1**

- C-H: NC(=S)Nc1[c]cncc1 + hydrogen atom ([H]); 463.6
- C-H: NC(=S)Nc1c[c]ncc1 + hydrogen atom ([H]); 450.0
- N-H: [NH]C(=S)Nc1ccncc1 + hydrogen atom ([H]); 400.8
- C-N: [NH]C(N)=S + [c]1ccncc1; 392.1
- N-H: NC(=S)[N]c1ccncc1 + hydrogen atom ([H]); 389.6
- C-N: amino radical ([NH2]) + S=[C]Nc1ccncc1; 383.1
- C-N: N[C]=S + [NH]c1ccncc1; 337.8

**Cc1nc(S(C)(=O)=O)co1**

- C-H: Cc1nc(S(C)(=O)=O)[c]o1 + hydrogen atom ([H]); 516.5
- C-C: methyl radical ([CH3]) + CS(=O)(=O)c1co[c]n1; 482.9
- C-H: [CH2]S(=O)(=O)c1coc(C)n1 + hydrogen atom ([H]); 438.4
- C-H: [CH2]c1nc(S(C)(=O)=O)co1 + hydrogen atom ([H]); 383.4
- C-S: Cc1n[c]co1 + C[S](=O)=O; 362.4
- C-S: Cc1nc([S](=O)=O)co1 + methyl radical ([CH3]); 309.5

**COc1[nH]c(CO)nc1F**

- C-F: COc1[c]nc(CO)[nH]1 + fluorine atom ([F]); 531.0
- C-C: COc1[nH][c]nc1F + [CH2]O; 446.0
- C-O: methoxy radical (C[O]) + OCc1nc(F)[c][nH]1; 441.9
- O-H: COc1[nH]c(C[O])nc1F + hydrogen atom ([H]); 438.9
- C-H: [CH2]Oc1[nH]c(CO)nc1F + hydrogen atom ([H]); 412.9
- C-H: COc1[nH]c([CH]O)nc1F + hydrogen atom ([H]); 339.9
- C-O: [CH2]c1nc(F)c(OC)[nH]1 + hydroxyl radical ([OH]); 331.2
- N-H: COC1=C(F)N=C(CO)[N]1 + hydrogen atom ([H]); 315.8
- C-O: methyl radical ([CH3]) + [O]c1[nH]c(CO)nc1F; 184.2

**CC(=O)NC=Cc1ccccc1**

- C-C: [CH]=CNC(C)=O + phenyl radical ([c]1ccccc1); 491.9
- C-H: CC(=O)NC=Cc1cc[c]cc1 + hydrogen atom ([H]); 473.4
- C-H: CC(=O)NC=Cc1c[c]ccc1 + hydrogen atom ([H]); 471.0
- C-N: CC([NH])=O + [CH]=Cc1ccccc1; 461.0
- C-H: CC(=O)NC=Cc1[c]cccc1 + hydrogen atom ([H]); 457.9
- C-H: CC(=O)N[C]=Cc1ccccc1 + hydrogen atom ([H]); 454.6
- C-H: CC(=O)NC=[C]c1ccccc1 + hydrogen atom ([H]); 442.2
- C-H: [CH2]C(=O)NC=Cc1ccccc1 + hydrogen atom ([H]); 408.6
- C-C: methyl radical ([CH3]) + O=[C]NC=Cc1ccccc1; 373.9
- N-H: CC(=O)[N]C=Cc1ccccc1 + hydrogen atom ([H]); 371.5
- C-N: acetyl radical (C[C]=O) + [NH]C=Cc1ccccc1; 324.9